Bonds broken and formed (computed, isolated molecules, 298.15 K, bond dissociation enthalpies in kJ/mol, from a machine-learned potential, ±2 kJ/mol)

ClCc1cccc(C2CC2)c1 + [H][H] -> Cc1cccc(C2CC2)c1 + Cl; broken C-Cl in ClCc1cccc(C2CC2)c1 300.1, H-H in [H][H] 435.4; formed C-H in Cc1cccc(C2CC2)c1 374.4, Cl-H in Cl 431.1; ΔH 735.5 - 805.5 = -70.0 kJ/mol

ClCc1cccc(C2CCC2)c1 + BrBr -> Brc1cccc(C2CCC2)c1 + ClCBr; broken C-C in ClCc1cccc(C2CCC2)c1 421.2, Br-Br in BrBr 192.5; formed C-Br in Brc1cccc(C2CCC2)c1 344.1, C-Br in ClCBr 270.5; ΔH 613.7 - 614.6 = -0.9 kJ/mol

O=Cc1cccc(CCl)c1 + N -> NC=O + ClCc1ccccc1; broken C-C in O=Cc1cccc(CCl)c1 413.7, N-H in N 448.6; formed C-N in NC=O 416.0, C-H in ClCc1ccccc1 472.2; ΔH 862.3 - 888.2 = -25.9 kJ/mol

BrCCc1cccc(Br)c1 + Br -> BrCCBr + Brc1ccccc1; broken C-C in BrCCc1cccc(Br)c1 422.0, Br-H in Br 364.7; formed C-Br in BrCCBr 286.6, C-H in Brc1ccccc1 471.9; ΔH 786.7 - 758.5 = 28.2 kJ/mol

BrCCc1cccc(Cc2ccccc2)c1 + CCl -> C + Clc1ccc(Cc2cccc(CCBr)c2)cc1; broken H-C in BrCCc1cccc(Cc2ccccc2)c1 472.6, C-Cl in CCl 349.7; formed H-C in C 438.0, C-Cl in Clc1ccc(Cc2cccc(CCBr)c2)cc1 406.0; ΔH 822.3 - 844.0 = -21.7 kJ/mol